# Conformers (computed, gas phase, atoms numbered as in the SMILES, hydrogens last, from a machine-learned potential, ±0.1 kcal/mol)

## C#CCC(=O)CO

conformer: shape, ΔE (kcal/mol)
1: C2-C3-C4-O5 171°; C3-C4-C6-O7 -178°; C4-C6-O7-H13 -1°; hydrogen bond O7-H···O5 2.03 Å, 0.00
2: C2-C3-C4-O5 1°; C3-C4-C6-O7 -179°; C4-C6-O7-H13 -1°; hydrogen bond O7-H···O5 2.03 Å, 1.34
3: C2-C3-C4-O5 128°; C3-C4-C6-O7 -22°; C4-C6-O7-H13 73°, 2.13

## CC[C@H]1CC[C@H](C=O)c2cc3c(nc21)CC[C@H](C#N)C3

1: C1-C2-C3-C4 64°; C5-C6-C7-O8 9°, 0.00
2: C1-C2-C3-C4 -65°; C5-C6-C7-O8 121°, 0.36
3: C1-C2-C3-C4 -65°; C5-C6-C7-O8 120°, 0.40
4: C1-C2-C3-C4 61°; C5-C6-C7-O8 119°, 0.49
5: C1-C2-C3-C4 62°; C5-C6-C7-O8 138°, 0.76

## CC[C@H]1CC[C@H](C=O)c2cc3c(nc21)CC[C@@H](C#N)C3

1: C1-C2-C3-C4 63°; C5-C6-C7-O8 9°, 0.00
2: C1-C2-C3-C4 -65°; C5-C6-C7-O8 118°, 0.36
3: C1-C2-C3-C4 60°; C5-C6-C7-O8 119°, 0.38
4: C1-C2-C3-C4 60°; C5-C6-C7-O8 118°, 0.40
5: C1-C2-C3-C4 63°; C5-C6-C7-O8 -132°, 0.53

## CC[C@H]1CC[C@@H](C=O)c2cc3c(nc21)CC[C@@H](C#N)C3

1: C1-C2-C3-C4 -67°; C5-C6-C7-O8 -9°, 0.00
2: C1-C2-C3-C4 61°; C5-C6-C7-O8 -10°, 0.10
3: C1-C2-C3-C4 167°; C5-C6-C7-O8 -122°, 0.87
4: C1-C2-C3-C4 61°; C5-C6-C7-O8 -131°, 0.93
5: C1-C2-C3-C4 -61°; C5-C6-C7-O8 -118°, 1.62

## COC(=O)C(=O)Cc1ccc(Cl)cc1

1: C1-O2-C3-O4 0°; O2-C3-C5-O6 -19°; C3-C5-C7-C8 -74°; C5-C7-C8-C9 -78°, 0.00
2: C1-O2-C3-O4 0°; O2-C3-C5-O6 -14°; C3-C5-C7-C8 -75°; C5-C7-C8-C9 -77°, 0.02
3: C1-O2-C3-O4 0°; O2-C3-C5-O6 -1°; C3-C5-C7-C8 180°; C5-C7-C8-C9 90°, 1.26

## N#C/C=C/c1cccc(-c2ccc(C#N)cc2)c1

1: C3-C4-C5-C6 -12°; C8-C9-C10-C11 -38°, 0.00
2: C3-C4-C5-C6 172°; C8-C9-C10-C11 -141°, 0.02